## Calculated reaction thermochemistry (gas phase, 298.15 K, ±0.7 kcal/mol)

{"reaction": "CN(C)N1CC(C=O)CC1=O + O (water) -> CN(C)N1CC(C(O)O)CC1=O", "type": "hydration of the carbonyl group", "heat_of_reaction_kcal_per_mol": -8.3, "delta_g_kcal_per_mol": 3.2, "log10_k": -2.3}
{"reaction": "CN(C)N1CC(C=O)CC1=O + ClCl (chlorine) -> CN(C)N1C(=O)CC(C=O)C1Cl + Cl (hydrogen chloride)", "type": "chlorination of a saturated carbon", "heat_of_reaction_kcal_per_mol": -32.8, "delta_g_kcal_per_mol": -32.1, "log10_k": 23.5}
{"reaction": "CN(C)N1CC(CO)CC1=O -> C=C1CC(=O)N(N(C)C)C1 + O (water)", "type": "loss of water", "heat_of_reaction_kcal_per_mol": 8.5, "delta_g_kcal_per_mol": -3.1, "log10_k": 2.2}
{"reaction": "CN(C)N1CC(CO)CC1=O + C (methane) -> CC1CC(=O)N(N(C)C)C1 + CO (methanol)", "type": "exchange of groups with methane", "heat_of_reaction_kcal_per_mol": 5.8, "delta_g_kcal_per_mol": 3.8, "log10_k": -2.8}
{"reaction": "CN(C)N1CC(Cl)CC1=O + ClCl (chlorine) -> CN(C)N1CC(Cl)(Cl)CC1=O + Cl (hydrogen chloride)", "type": "chlorination of a saturated carbon", "heat_of_reaction_kcal_per_mol": -26.8, "delta_g_kcal_per_mol": -26.0, "log10_k": 19.1}
{"reaction": "CN(C)N1CC(Cl)CC1=O -> CN(C)N1CC=CC1=O + Cl (hydrogen chloride)", "type": "loss of hydrogen chloride", "heat_of_reaction_kcal_per_mol": 11.7, "delta_g_kcal_per_mol": 0.9, "log10_k": -0.6}
{"reaction": "CN(C)N1CC(F)CC1=O + ClCl (chlorine) -> CN(C)N1CC(F)C(Cl)C1=O + Cl (hydrogen chloride)", "type": "chlorination of a saturated carbon", "heat_of_reaction_kcal_per_mol": -26.0, "delta_g_kcal_per_mol": -25.4, "log10_k": 18.6}
{"reaction": "CN(C)N1CC(F)CC1=O + ClCl (chlorine) -> CN(C)N1CC(F)(Cl)CC1=O + Cl (hydrogen chloride)", "type": "chlorination of a saturated carbon", "heat_of_reaction_kcal_per_mol": -30.2, "delta_g_kcal_per_mol": -29.4, "log10_k": 21.5}